**Enthalpies of isomers, calculated (isolated molecules, 298.15 K)**

C8H16OS (±0.2 kcal/mol):

isomer                           enthalpy above the lowest of these (kcal/mol)
CC[C@@H]1CC[C@H]([S@](C)=O)C1    0.4
CC[C@@H]1CC[C@@H]([S@](C)=O)C1   0.4
CC[C@@H]1CC[C@@H]([S@@](C)=O)C1  0.1
CC[C@@H]1CC[C@H]([S@@](C)=O)C1   0.0

C13H11F3N2O4 (±0.3 kcal/mol):

isomer                                             enthalpy above the lowest of these (kcal/mol)
C#C[C@@]1(OC(F)(F)F)Cc2cc(C(=O)OC)nnc2[C@H](C)O1   0.7
C#C[C@@]1(OC(F)(F)F)Cc2cc(C(=O)OC)nnc2[C@@H](C)O1  0.0

C9H10FNOS (±0.6 kcal/mol):

isomer                               enthalpy above the lowest of these (kcal/mol)
CSC[C@@H](N=O)c1ccc(F)cc1            65.8
C[S@@](=O)[C@@H]1N[C@H]1c1ccc(F)cc1  50.6
CSCC(=O)Nc1cccc(F)c1                 1.1
CC(=O)NCc1cc(F)cc(S)c1               0.0

C13H12O2 (±0.2 kcal/mol):

isomer                    enthalpy above the lowest of these (kcal/mol)
COc1cccc(/C=C\c2ccco2)c1  3.7
COc1cccc(/C=C/c2ccco2)c1  0.0

C10H10O (±0.2 kcal/mol):

isomer                     enthalpy above the lowest of these (kcal/mol)
C(=C/[C@@H]1CO1)/c1ccccc1  1.9
C(=C\[C@@H]1CO1)/c1ccccc1  0.0

C12H16N2OS2 (±0.3 kcal/mol):

isomer                                     enthalpy above the lowest of these (kcal/mol)
O=C(N[C@@H]1C[C@H]2CCC[C@H]2CS1)c1ccsn1    1.5
O=C(N[C@@H]1C[C@@H]2CCC[C@@H]2CS1)c1ccsn1  1.4
O=C(N[C@@H]1C[C@@H]2CCC[C@H]2CS1)c1ccsn1   0.3
O=C(N[C@@H]1C[C@H]2CCC[C@@H]2CS1)c1ccsn1   0.0

C9H10ClNO2 (±0.6 kcal/mol):

isomer                            enthalpy above the lowest of these (kcal/mol)
O=[N+]([O-])[C@@H](Cl)CCc1ccccc1  76.2
O=[N+]([O-])CCCc1ccc(Cl)cc1       72.2
COC/C(=N\O)c1ccc(Cl)cc1           65.0
O/N=C(\CCCl)Oc1ccccc1             58.1
O=C(Cc1ccncc1)[C@@H](O)CCl        22.6
NCC(=O)[C@@H](O)c1ccc(Cl)cc1      20.8
N[C@@](O)(C=O)Cc1ccc(Cl)cc1       17.1
O=C(CCl)NCOc1ccccc1               16.1
N[C@@H](O)C(=O)Cc1ccc(Cl)cc1      15.3
Nc1ccc(CC(=O)OCCl)cc1             8.8
O=C(Cc1ccc(Cl)cc1)NCO             4.8
NC(=O)C[C@@H](O)c1ccc(Cl)cc1      0.0

C13H20N4O (±0.3 kcal/mol):

isomer                                            enthalpy above the lowest of these (kcal/mol)
C=C[C@@H]1C[C@@H](CC)C[C@H](NC(=O)c2c[nH]nn2)C1   1.8
C=C[C@@H]1C[C@@H](CC)C[C@@H](NC(=O)c2c[nH]nn2)C1  1.7
C=C[C@@H]1C[C@H](CC)C[C@@H](NC(=O)c2c[nH]nn2)C1   0.9
C=C[C@@H]1C[C@H](CC)C[C@H](NC(=O)c2c[nH]nn2)C1    0.0